# Geometry of CN1C[C@@H](N)CC1=O, C5H10N2O (computed, isolated molecules, Å, at the energy minimum)

Rotational constants (GHz): 3.148, 1.876, 1.400

18
CN1C[C@@H](N)CC1=O C5H10N2O
C 1.0778 2.0689 0.3056
N 0.4088 0.8307 0.0018
C 0.9810 -0.4642 0.3138
C -0.1799 -1.4248 0.0383
N -0.9539 -1.5930 1.2651
C -0.9269 -0.7139 -1.0965
C -0.6442 0.7599 -0.8616
O -1.2276 1.7080 -1.3498
H 1.2378 2.1604 1.3791
H 0.4450 2.8813 -0.0406
H 2.0446 2.1287 -0.1990
H 1.8451 -0.6771 -0.3243
H 1.2933 -0.5148 1.3560
H 0.1876 -2.4039 -0.2603
H -1.3054 -0.6922 1.5719
H -1.7670 -2.1682 1.0848
H -1.9961 -0.9099 -1.1085
H -0.5201 -0.9759 -2.0757